Conformers (calculated, gas phase, atoms numbered as in the SMILES, hydrogens last, ±0.4 kJ/mol)

C#Cc1cc(CO)cc2c1C[C@](CN)(C(C)C)C2:

| conformer | shape | energy above the lowest (kJ/mol) |
| --- | --- | --- |
| 1 | C4-C5-C6-O7 -122°; C5-C6-O7-H23 53°; C11-C12-C13-N14 178°; C12-C13-N14-H29 73°; C11-C12-C15-C16 70° | 0.0 |
| 2 | C4-C5-C6-O7 -126°; C5-C6-O7-H23 55°; C11-C12-C13-N14 -68°; C12-C13-N14-H29 63°; C11-C12-C15-C16 172° | 3.8 |
| 3 | C4-C5-C6-O7 -49°; C5-C6-O7-H23 -54°; C11-C12-C13-N14 56°; C12-C13-N14-H29 -79°; C11-C12-C15-C16 -60° | 4.0 |
| 4 | C4-C5-C6-O7 -152°; C5-C6-O7-H23 -175°; C11-C12-C13-N14 57°; C12-C13-N14-H29 58°; C11-C12-C15-C16 60° | 5.7 |
| 5 | C4-C5-C6-O7 -89°; C5-C6-O7-H23 179°; C11-C12-C13-N14 -65°; C12-C13-N14-H29 -62°; C11-C12-C15-C16 -60° | 7.6 |

N#CN1C[C@H](c2ccccc2)CC1=O:

| conformer | shape | energy above the lowest (kJ/mol) |
| --- | --- | --- |
| 1 | C4-C5-C6-C7 -59° | 0.0 |
| 2 | C4-C5-C6-C7 -42° | 2.6 |
| 3 | C4-C5-C6-C7 38° | 3.6 |

C=C[C@H](S)N/C=C/C(=O)O:

| conformer | shape | energy above the lowest (kJ/mol) |
| --- | --- | --- |
| 1 | C1-C2-C3-S4 9°; C2-C3-S4-H15 -177°; C2-C3-N5-C6 -162°; C3-N5-C6-C7 11°; C6-C7-C8-O9 180° | 0.0 |
| 2 | C1-C2-C3-S4 -108°; C2-C3-S4-H15 -43°; C2-C3-N5-C6 -77°; C3-N5-C6-C7 10°; C6-C7-C8-O9 0° | 0.9 |
| 3 | C1-C2-C3-S4 -108°; C2-C3-S4-H15 -43°; C2-C3-N5-C6 -78°; C3-N5-C6-C7 10°; C6-C7-C8-O9 180° | 3.6 |
| 4 | C1-C2-C3-S4 -7°; C2-C3-S4-H15 -65°; C2-C3-N5-C6 54°; C3-N5-C6-C7 157°; C6-C7-C8-O9 0° | 4.1 |
| 5 | C1-C2-C3-S4 -16°; C2-C3-S4-H15 -68°; C2-C3-N5-C6 63°; C3-N5-C6-C7 -13°; C6-C7-C8-O9 0° | 4.3 |